Conformers, computed (isolated molecules, atoms numbered as in the SMILES, hydrogens last, from a machine-learned potential, ±0.1 kcal/mol):

CC(=O)CCC(=N)C1CC1:

conformer  shape                                                                  relative energy (kcal/mol)
1          C1-C2-C4-C5 -151°; C2-C4-C5-C6 65°; C4-C5-C6-N7 7°; C5-C6-C8-C9 168°   0.00
2          C1-C2-C4-C5 146°; C2-C4-C5-C6 -67°; C4-C5-C6-N7 -2°; C5-C6-C8-C9 101°  0.32

C/N=C(/CC1CC1)S(C)(=O)=O:

conformer  shape                                                 relative energy (kcal/mol)
1          N2-C3-C4-C5 -91°; C3-C4-C5-C6 -159°; N2-C3-S8-C9 73°  0.00
2          N2-C3-C4-C5 -108°; C3-C4-C5-C6 71°; N2-C3-S8-C9 73°   0.13
3          N2-C3-C4-C5 105°; C3-C4-C5-C6 -144°; N2-C3-S8-C9 66°  0.67

C/N=C(\CC1CC1)S(C)(=O)=O:

conformer  shape                                               relative energy (kcal/mol)
1          N2-C3-C4-C5 71°; C3-C4-C5-C6 151°; N2-C3-S8-C9 -5°  0.00
2          N2-C3-C4-C5 89°; C3-C4-C5-C6 -89°; N2-C3-S8-C9 -4°  0.42
3          N2-C3-C4-C5 -76°; C3-C4-C5-C6 2°; N2-C3-S8-C9 -1°   1.62

C[C@@H]1CC[C@@H]([N+](=O)[O-])[C@@]1(C)[C@H](CB(O)O)[C@H]1CCC[C@@H]1C#N:

conformer  shape                                                                                                   relative energy (kcal/mol)
1          C4-C5-N6-O7 -168°; C5-C9-C11-C12 -55°; C9-C11-C12-B13 108°; C11-C12-B13-O14 23°; C12-B13-O14-H38 176°   0.00
2          C4-C5-N6-O7 -139°; C5-C9-C11-C12 58°; C9-C11-C12-B13 137°; C11-C12-B13-O14 -57°; C12-B13-O14-H38 172°   0.75
3          C4-C5-N6-O7 44°; C5-C9-C11-C12 -59°; C9-C11-C12-B13 123°; C11-C12-B13-O14 -158°; C12-B13-O14-H38 -180°  1.44
4          C4-C5-N6-O7 -147°; C5-C9-C11-C12 -153°; C9-C11-C12-B13 165°; C11-C12-B13-O14 139°; C12-B13-O14-H38 -2°  5.38

C[C@@H]1CC[C@@H]([N+](=O)[O-])[C@@]1(C)[C@H](CB(O)O)[C@H]1CCC[C@H]1C#N:

conformer  shape                                                                                                                              relative energy (kcal/mol)
1          C4-C5-N6-O7 34°; C5-C9-C11-C12 78°; C9-C11-C12-B13 89°; C11-C12-B13-O14 57°; C12-B13-O14-H38 3°; hydrogen bond O14-H···N22 2.14 Å  0.00
2          C4-C5-N6-O7 37°; C5-C9-C11-C12 70°; C9-C11-C12-B13 154°; C11-C12-B13-O14 159°; C12-B13-O14-H38 -3°                                 1.27
3          C4-C5-N6-O7 14°; C5-C9-C11-C12 -173°; C9-C11-C12-B13 83°; C11-C12-B13-O14 -152°; C12-B13-O14-H38 -175°                             4.63
4          C4-C5-N6-O7 43°; C5-C9-C11-C12 70°; C9-C11-C12-B13 87°; C11-C12-B13-O14 31°; C12-B13-O14-H38 173°                                  6.77
5          C4-C5-N6-O7 44°; C5-C9-C11-C12 89°; C9-C11-C12-B13 -54°; C11-C12-B13-O14 -74°; C12-B13-O14-H38 174°                                9.71

C[C@@H]1CC[C@H]([N+](=O)[O-])[C@@]1(C)[C@H](CB(O)O)[C@@H]1CCC[C@@H]1C#N:

conformer  shape                                                                                                   relative energy (kcal/mol)
1          C4-C5-N6-O7 159°; C5-C9-C11-C12 34°; C9-C11-C12-B13 73°; C11-C12-B13-O14 65°; C12-B13-O14-H38 5°        0.00
2          C4-C5-N6-O7 -27°; C5-C9-C11-C12 173°; C9-C11-C12-B13 148°; C11-C12-B13-O14 -35°; C12-B13-O14-H38 -177°  2.14
3          C4-C5-N6-O7 137°; C5-C9-C11-C12 64°; C9-C11-C12-B13 95°; C11-C12-B13-O14 49°; C12-B13-O14-H38 179°      4.53
4          C4-C5-N6-O7 154°; C5-C9-C11-C12 -165°; C9-C11-C12-B13 126°; C11-C12-B13-O14 -43°; C12-B13-O14-H38 177°  4.54
5          C4-C5-N6-O7 -18°; C5-C9-C11-C12 171°; C9-C11-C12-B13 81°; C11-C12-B13-O14 45°; C12-B13-O14-H38 178°     5.43